Calculated tautomers (isolated molecules, 298.15 K, ±3 kJ/mol)

tautomer A: tautomer B | ΔH (A to B) (kJ/mol) | ΔG (A to B) (kJ/mol)
CC(=O)NC(=O)CC(=O)c1ccc(N)cc1: C=C(O)NC(O)=CC(O)=C1C=CC(=N)C=C1 | 270 | 268
CC(=O)NC(=O)CC(=O)c1ccc(N)cc1: CC(=O)N=C(O)CC(O)=C1C=CC(=N)C=C1 | 144 | 146
CC(=O)NC(=O)CC(=O)c1ccc(N)cc1: CC(=O)NC(=O)CC(O)=C1C=CC(=N)C=C1 | 117 | 116
CC(=O)NC(=O)CC(=O)c1ccc(N)cc1: CC(=O)NC(O)=CC(=O)C1C=CC(=N)C=C1 | 129 | 131
OB(O)Nc1c[nH]nn1: OB(O)N=c1cn[nH][nH]1 | 148 | 146
OB(O)Nc1c[nH]nn1: OB(O)Nc1cn[nH]n1 | -13 | -14
OB(O)Nc1c[nH]nn1: OB(O)Nc1cnn[nH]1 | 25 | 22
ON=Cc1ncc(C(F)F)c2onnc12: ON=C=c1ncc(C(F)F)c2c1=NNO2 | 239 | 237
ON=Cc1ncc(C(F)F)c2onnc12: O=NC=C1NC=C(C(F)F)c2onnc21 | 52 | 55
ON=Cc1ncc(C(F)F)c2onnc12: O=NCc1ncc(C(F)F)c2onnc12 | 68 | 67
ON=Cc1ncc(C(F)F)c2onnc12: O=NC=c1ncc(C(F)F)c2c1=NNO2 | 222 | 222